Calculated positions (bohr), a molecule relaxed and distorted. Atoms in the order of the SMILES, hydrogens last

CSc1ncccc1C1CCC1:

0.0497 hartree higher:
25
positions
C -4.404 -3.777 -4.154
S -3.283 -0.997 -2.699
C -0.854 -2.204 -0.646
N -0.410 -4.686 -0.602
C 1.167 -5.453 1.105
C 2.426 -4.155 2.820
C 2.089 -1.435 2.753
C 0.350 -0.537 0.994
C -0.103 2.281 0.828
C 0.463 3.847 -1.573
C 1.138 6.056 0.197
C 1.370 4.232 2.301
H -2.764 -4.828 -4.983
H -5.109 -5.071 -2.678
H -5.688 -3.210 -5.440
H 1.603 -7.735 1.120
H 3.915 -4.821 4.034
H 2.932 -0.047 3.917
H -2.075 2.668 1.159
H -0.849 4.109 -3.083
H 2.222 3.010 -2.519
H 2.735 7.284 -0.259
H -0.620 7.288 0.265
H 3.222 3.659 2.745
H 0.680 4.975 4.232

Relaxed:
25
positions
C -4.341 -3.883 -4.082
S -3.186 -0.999 -2.717
C -0.931 -2.187 -0.576
N -0.541 -4.665 -0.529
C 1.150 -5.566 1.125
C 2.487 -4.045 2.773
C 2.060 -1.447 2.695
C 0.338 -0.443 0.998
C -0.195 2.327 0.826
C 0.569 3.821 -1.588
C 1.142 6.099 0.139
C 1.385 4.235 2.369
H -2.823 -4.891 -5.025
H -5.167 -5.086 -2.640
H -5.771 -3.314 -5.441
H 1.416 -7.592 1.110
H 3.821 -4.860 4.085
H 3.067 -0.205 3.968
H -2.206 2.657 1.181
H -0.838 4.042 -3.065
H 2.292 3.037 -2.399
H 2.774 7.261 -0.313
H -0.512 7.305 0.347
H 3.334 3.598 2.552
H 0.678 4.801 4.214